Computed electron affinities of radicals (gas phase, 298.15 K, from a machine-learned potential, ±0.02 eV):

{"radical": "CC[CH]C(=O)OCBr", "anion": "CC[CH-]C(=O)OCBr", "electron_affinity_ev": 2.176}
{"radical": "O=C[C]1CCN(CO)C1", "anion": "O=C[C-]1CCN(CO)C1", "electron_affinity_ev": 1.786}
{"radical": "[O]CN1CCC(C=O)C1", "anion": "O=CC1CCN(C[O-])C1", "electron_affinity_ev": 2.403}